Computed enthalpies of homolysis (isolated molecules, 298.15 K, from a machine-learned potential, ±0.6 kcal/mol):

CC(=O)Oc1ccc(F)c(C(N)=O)c1:

bond,radicals formed,enthalpy of homolysis (kcal/mol)
C-F,CC(=O)Oc1cc[c]c(C(N)=O)c1 + [F],124.9
C-H,CC(=O)Oc1[c]c(C(N)=O)c(F)cc1 + [H],117.5
C-H,CC(=O)Oc1c[c]c(F)c(C(N)=O)c1 + [H],115.5
N-H,CC(=O)Oc1ccc(F)c(C([NH])=O)c1 + [H],114.5
C-H,CC(=O)Oc1[c]cc(F)c(C(N)=O)c1 + [H],114.1
C-C,CC(=O)Oc1c[c]c(F)cc1 + N[C]=O,103.3
C-N,CC(=O)Oc1ccc(F)c([C]=O)c1 + [NH2],101.1
C-O,CC([O])=O + NC(=O)c1c[c]ccc1F,100.3
C-H,[CH2]C(=O)Oc1ccc(F)c(C(N)=O)c1 + [H],98.6
C-C,[CH3] + NC(=O)c1cc(O[C]=O)ccc1F,94.1
C-O,C[C]=O + NC(=O)c1cc([O])ccc1F,77.4

CC(=O)Oc1ccc(N)cc1Br:

bond,radicals formed,enthalpy of homolysis (kcal/mol)
C-H,CC(=O)Oc1ccc(N)[c]c1Br + [H],114.5
C-H,CC(=O)Oc1[c]cc(N)cc1Br + [H],114.4
C-H,CC(=O)Oc1c[c]c(N)cc1Br + [H],114.0
C-N,CC(=O)Oc1cc[c]cc1Br + [NH2],104.5
C-O,CC([O])=O + Nc1cc[c]c(Br)c1,100.9
C-H,[CH2]C(=O)Oc1ccc(N)cc1Br + [H],98.8
C-C,[CH3] + Nc1ccc(O[C]=O)c(Br)c1,94.5
N-H,CC(=O)Oc1ccc([NH])cc1Br + [H],91.2
C-Br,CC(=O)Oc1[c]cc(N)cc1 + [Br],82.8
C-O,C[C]=O + Nc1ccc([O])c(Br)c1,70.1

CC(=O)Oc1ccc(S(C)(=O)=O)c(C)c1:

bond,radicals formed,enthalpy of homolysis (kcal/mol)
C-H,CC(=O)Oc1[c]cc(S(C)(=O)=O)c(C)c1 + [H],114.3
C-H,CC(=O)Oc1c[c]c(S(C)(=O)=O)c(C)c1 + [H],114.2
C-H,CC(=O)Oc1[c]c(C)c(S(C)(=O)=O)cc1 + [H],113.5
C-C,CC(=O)Oc1c[c]c(S(C)(=O)=O)cc1 + [CH3],104.2
C-H,[CH2]S(=O)(=O)c1ccc(OC(C)=O)cc1C + [H],103.9
C-O,CC([O])=O + Cc1c[c]ccc1S(C)(=O)=O,100.3
C-H,[CH2]C(=O)Oc1ccc(S(C)(=O)=O)c(C)c1 + [H],98.5
C-C,[CH3] + Cc1cc(O[C]=O)ccc1S(C)(=O)=O,93.7
C-H,[CH2]c1cc(OC(C)=O)ccc1S(C)(=O)=O + [H],90.1
C-S,CC(=O)Oc1cc[c]c(C)c1 + C[S](=O)=O,82.6
C-O,C[C]=O + Cc1cc([O])ccc1S(C)(=O)=O,78.6
C-S,CC(=O)Oc1ccc([S](=O)=O)c(C)c1 + [CH3],71.5